**Calculated heats of reaction (isolated molecules, 298.15 K, machine-learned potential, ±3 kJ/mol)**

{"reaction": "C=C(C#CC)C=CF + hydrogen ([H][H]) ⇌ C=C(C#CC)CCF", "type": "hydrogenation of the C=C bond", "delta_h_kj_per_mol": -110}
{"reaction": "C=C(C#CC)C=CN + ethylene (C=C) ⇌ CC#CC1=CC(N)CCC1", "type": "Diels-Alder reaction with ethylene", "delta_h_kj_per_mol": -151}
{"reaction": "C=C(C)C(=C)C=CC(=O)OC + water (O) ⇌ C=C(C=CC(=O)OC)C(C)CO", "type": "addition of water to the C=C bond", "delta_h_kj_per_mol": -29}
{"reaction": "C=C(C)C(=C)C=CC(N)=O + hydrogen ([H][H]) ⇌ C=C(C)C(=C)CCC(N)=O", "type": "hydrogenation of the C=C bond", "delta_h_kj_per_mol": -112}
{"reaction": "C=C(C)C(=C)C=CF + bromine (BrBr) ⇌ C=C(C=CF)C(C)(Br)CBr", "type": "addition of bromine to the C=C bond", "delta_h_kj_per_mol": -112}
{"reaction": "C=C(C)C(=C)C=CNC(C)=O + 1,3-butadiene (C=CC=C) ⇌ C=C(C)C(=C)C1CC=CCC1NC(C)=O", "type": "Diels-Alder reaction with 1,3-butadiene", "delta_h_kj_per_mol": -142}
{"reaction": "C=C(C)C=CC(=C)C=O + hydrogen bromide (Br) ⇌ C=C(C=O)CC(Br)C(=C)C", "type": "addition of hydrogen bromide to the C=C bond", "delta_h_kj_per_mol": -50}
{"reaction": "C=C(C)C=CC(=C)N + ethylene (C=C) ⇌ C=C(N)C1C=C(C)CCC1", "type": "Diels-Alder reaction with ethylene", "delta_h_kj_per_mol": -154}
{"reaction": "C=C(C)C=CC1CC1 + ethylene (C=C) ⇌ CC1=CC(C2CC2)CCC1", "type": "Diels-Alder reaction with ethylene", "delta_h_kj_per_mol": -168}
{"reaction": "C=C(C)C=CC=O + hydrogen chloride (Cl) ⇌ CC(C)(Cl)C=CC=O", "type": "addition of hydrogen chloride to the C=C bond", "delta_h_kj_per_mol": -49}
{"reaction": "C=C(C)C=CS + ethylene (C=C) ⇌ CC1=CC(S)CCC1", "type": "Diels-Alder reaction with ethylene", "delta_h_kj_per_mol": -168}